**Calculated conformers (gas phase, atoms numbered as in the SMILES, hydrogens last, ±0.004 eV)**

**C[Si](C)([C@@H]1CCc2cccc(NO)c2CC1)[C@H](N)OC(F)(F)F**

| conformer | shape | relative energy (eV) |
| --- | --- | --- |
| 1 | C1-Si2-C4-C5 -66°; C10-C11-N12-O13 17°; C11-N12-O13-H39 -120°; C1-Si2-C17-N18 -62°; Si2-C17-N18-H45 -58° | 0.000 |
| 2 | C1-Si2-C4-C5 73°; C10-C11-N12-O13 20°; C11-N12-O13-H39 51°; C1-Si2-C17-N18 -66°; Si2-C17-N18-H45 177° | 0.077 |
| 3 | C1-Si2-C4-C5 178°; C10-C11-N12-O13 -23°; C11-N12-O13-H39 120°; C1-Si2-C17-N18 54°; Si2-C17-N18-H45 178° | 0.149 |
| 4 | C1-Si2-C4-C5 170°; C10-C11-N12-O13 16°; C11-N12-O13-H39 -119°; C1-Si2-C17-N18 55°; Si2-C17-N18-H45 137° | 0.179 |
| 5 | C1-Si2-C4-C5 -164°; C10-C11-N12-O13 -116°; C11-N12-O13-H39 46°; C1-Si2-C17-N18 173°; Si2-C17-N18-H45 179° | 0.193 |

**C[Si](C)([C@@H]1c2nnoc2SC[C@H]1N)[C@@H](Br)N(C#N)NCCO**

| conformer | shape | relative energy (eV) |
| --- | --- | --- |
| 1 | C1-Si2-C4-C5 32°; C11-C12-N13-H33 56°; C1-Si2-C14-Br15 -73°; Si2-C14-N16-C17 -55°; C14-N16-N19-C20 -165°; hydrogen bond N13-H···O22 2.20 Å | 0.000 |
| 2 | C1-Si2-C4-C5 39°; C11-C12-N13-H33 -175°; C1-Si2-C14-Br15 69°; Si2-C14-N16-C17 167°; C14-N16-N19-C20 165° | 0.010 |
| 3 | C1-Si2-C4-C5 166°; C11-C12-N13-H33 -172°; C1-Si2-C14-Br15 -48°; Si2-C14-N16-C17 -42°; C14-N16-N19-C20 -153°; hydrogen bond O22-H···N6 2.09 Å | 0.035 |
| 4 | C1-Si2-C4-C5 172°; C11-C12-N13-H33 60°; C1-Si2-C14-Br15 -55°; Si2-C14-N16-C17 -44°; C14-N16-N19-C20 -77° | 0.039 |
| 5 | C1-Si2-C4-C5 178°; C11-C12-N13-H33 -46°; C1-Si2-C14-Br15 -47°; Si2-C14-N16-C17 173°; C14-N16-N19-C20 164° | 0.118 |

**C[Si](C)(CB(O)O)[C@@H]1CCc2[nH]c(Cl)nc21**

| conformer | shape | relative energy (eV) |
| --- | --- | --- |
| 1 | C1-Si2-C4-B5 -162°; Si2-C4-B5-O6 92°; C4-B5-O6-H25 -159°; C4-B5-O7-H26 160°; C1-Si2-C8-C9 -46° | 0.000 |
| 2 | C1-Si2-C4-B5 -170°; Si2-C4-B5-O6 71°; C4-B5-O6-H25 -176°; C4-B5-O7-H26 177°; C1-Si2-C8-C9 -57° | 0.033 |
| 3 | C1-Si2-C4-B5 -54°; Si2-C4-B5-O6 -110°; C4-B5-O6-H25 178°; C4-B5-O7-H26 -173°; C1-Si2-C8-C9 -174° | 0.034 |

**C[Si](C)(CB(O)O)[C@@H]1OCCC[C@@H]1C#N**

| conformer | shape | relative energy (eV) |
| --- | --- | --- |
| 1 | C1-Si2-C4-B5 69°; Si2-C4-B5-O6 107°; C4-B5-O6-H24 -6°; C4-B5-O7-H25 179°; C1-Si2-C8-O9 -66°; Si2 on C8 equatorial; C14 on C13 axial; hydrogen bond O6-H···N15 2.16 Å | 0.000 |
| 2 | C1-Si2-C4-B5 -56°; Si2-C4-B5-O6 98°; C4-B5-O6-H24 3°; C4-B5-O7-H25 178°; C1-Si2-C8-O9 168°; Si2 on C8 equatorial; C14 on C13 axial | 0.192 |
| 3 | C1-Si2-C4-B5 171°; Si2-C4-B5-O6 101°; C4-B5-O6-H24 -174°; C4-B5-O7-H25 173°; C1-Si2-C8-O9 -74°; Si2 on C8 equatorial; C14 on C13 axial | 0.201 |
| 4 | C1-Si2-C4-B5 163°; Si2-C4-B5-O6 85°; C4-B5-O6-H24 -176°; C4-B5-O7-H25 177°; C1-Si2-C8-O9 164°; Si2 on C8 equatorial; C14 on C13 axial | 0.239 |
| 5 | C1-Si2-C4-B5 -49°; Si2-C4-B5-O6 69°; C4-B5-O6-H24 -171°; C4-B5-O7-H25 172°; C1-Si2-C8-O9 -140°; Si2 on C8 axial; C14 on C13 equatorial | 0.347 |

**C[Si](C)(CB(O)O)[C@@H]1OCCC[C@H]1C#N**

| conformer | shape | relative energy (eV) |
| --- | --- | --- |
| 1 | C1-Si2-C4-B5 -64°; Si2-C4-B5-O6 77°; C4-B5-O6-H24 -180°; C4-B5-O7-H25 -1°; C1-Si2-C8-O9 -50°; Si2 on C8 equatorial; C14 on C13 equatorial; hydrogen bond O7-H···N15 2.10 Å | 0.000 |
| 2 | C1-Si2-C4-B5 -68°; Si2-C4-B5-O6 76°; C4-B5-O6-H24 -179°; C4-B5-O7-H25 -1°; C1-Si2-C8-O9 -47°; Si2 on C8 equatorial; C14 on C13 equatorial; hydrogen bond O7-H···N15 2.12 Å | 0.001 |
| 3 | C1-Si2-C4-B5 69°; Si2-C4-B5-O6 98°; C4-B5-O6-H24 2°; C4-B5-O7-H25 178°; C1-Si2-C8-O9 79°; Si2 on C8 equatorial; C14 on C13 equatorial | 0.180 |
| 4 | C1-Si2-C4-B5 -171°; Si2-C4-B5-O6 82°; C4-B5-O6-H24 -179°; C4-B5-O7-H25 -2°; C1-Si2-C8-O9 59°; hydrogen bond O7-H···N15 2.07 Å | 0.196 |

**C[Si](C)(CB(O)O)O[C@@H](c1cnsn1)c1cnc[nH]1**

| conformer | shape | relative energy (eV) |
| --- | --- | --- |
| 1 | C1-Si2-C4-B5 167°; Si2-C4-B5-O6 -104°; C4-B5-O6-H28 -5°; C4-B5-O7-H29 0°; C1-Si2-O8-C9 53°; hydrogen bond O7-H···N14 1.97 Å | 0.000 |
| 2 | C1-Si2-C4-B5 159°; Si2-C4-B5-O6 80°; C4-B5-O6-H28 4°; C4-B5-O7-H29 172°; C1-Si2-O8-C9 -67° | 0.027 |
| 3 | C1-Si2-C4-B5 166°; Si2-C4-B5-O6 83°; C4-B5-O6-H28 3°; C4-B5-O7-H29 179°; C1-Si2-O8-C9 78° | 0.028 |
| 4 | C1-Si2-C4-B5 53°; Si2-C4-B5-O6 85°; C4-B5-O6-H28 4°; C4-B5-O7-H29 -4°; C1-Si2-O8-C9 145° | 0.169 |
| 5 | C1-Si2-C4-B5 53°; Si2-C4-B5-O6 85°; C4-B5-O6-H28 4°; C4-B5-O7-H29 -4°; C1-Si2-O8-C9 77° | 0.219 |